Deprotonation enthalpies (calculated, isolated molecules, 298.15 K, from a machine-learned potential, ±0.5 kcal/mol)

CC(=O)CCC(=O)OO:

{"ion_formed": "CC(=O)CCC(=O)O[O-]", "atom": "O", "deprotonation_enthalpy_kcal_per_mol": 350.9}
{"ion_formed": "CC(=O)[CH-]CC(=O)OO", "atom": "C", "deprotonation_enthalpy_kcal_per_mol": 356.1}
{"ion_formed": "CC(=O)C[CH-]C(=O)OO", "atom": "C", "deprotonation_enthalpy_kcal_per_mol": 357.0}
{"ion_formed": "[CH2-]C(=O)CCC(=O)OO", "atom": "C", "deprotonation_enthalpy_kcal_per_mol": 358.6}

CC(O)(C#N)CN:

{"ion_formed": "CC([O-])(C#N)CN", "atom": "O", "deprotonation_enthalpy_kcal_per_mol": 353.3}

C=CN(C)CS(C)=O:

{"ion_formed": "C=CN(C)[CH-]S(C)=O", "atom": "C", "deprotonation_enthalpy_kcal_per_mol": 367.9}
{"ion_formed": "C=CN(C)CS([CH2-])=O", "atom": "C", "deprotonation_enthalpy_kcal_per_mol": 369.1}